# Acidities of O=C(O)c1ncccn1 (computed, isolated molecules, 298.15 K, ±2 kJ/mol)

| ion formed | atom | deprotonation enthalpy (kJ/mol) |
| --- | --- | --- |
| O=C([O-])c1ncccn1 | O | 1424 |